Vibrations (calculated, isolated molecules, harmonic):

**C#CC[C@H]1CC[C@H]([S@@](C)=O)C1=O, C9H12O2S**

Vibrational wavenumbers, cm⁻¹: 33, 62, 70, 106, 139, 163, 206, 214, 252, 275, 317, 338, 356, 394, 424, 511, 565, 593, 646, 653, 690, 706, 733, 824, 840, 898, 935, 951, 957, 976, 1000, 1014, 1075, 1096, 1132, 1144, 1156, 1187, 1214, 1256, 1279, 1299, 1325, 1340, 1350, 1358, 1396, 1455, 1467, 1478, 1492, 1511, 1788, 2178, 3015, 3038, 3048, 3048, 3054, 3089, 3098, 3123, 3130, 3151, 3169, 3464
Zero-point energy: 503.9 kJ/mol
Entropy at 298.15 K (vibrations below 60 cm^-1 counted as 60): 470.2 J/(mol K)
Rotational constants (GHz): 1.721, 0.469, 0.439

**C#CC[C@H]1CC[C@H](c2cccs2)C1=O, C12H12OS**

Vibrational wavenumbers, cm⁻¹: 20, 24, 60, 88, 95, 157, 217, 234, 271, 306, 332, 355, 421, 484, 525, 543, 579, 612, 633, 641, 658, 680, 706, 745, 755, 782, 838, 861, 872, 899, 914, 926, 952, 989, 1000, 1061, 1069, 1099, 1120, 1142, 1170, 1181, 1218, 1242, 1253, 1284, 1294, 1306, 1334, 1348, 1354, 1381, 1403, 1475, 1486, 1498, 1510, 1584, 1806, 2175, 3017, 3023, 3040, 3053, 3055, 3100, 3112, 3118, 3209, 3224, 3255, 3463
Zero-point energy: 542.1 kJ/mol
Entropy at 298.15 K (vibrations below 60 cm^-1 counted as 60): 478.3 J/(mol K)
Rotational constants (GHz): 1.480, 0.348, 0.327